Molecules in contact (computed, gas phase, best geometry found, against the relaxed molecules far apart, ±0.1 kcal/mol)

pair: energy gained on contact (kcal/mol), closest contact
hydroxylamine (NO) with hydrogen ([H][H]): 1.2, H···H 2.11 Å
fluoroform (FC(F)F) with carbon disulfide (S=C=S): 1.6, H···C 2.93 Å
O=C(Br)CS with fluoroform (FC(F)F): 3.7, O···H 2.47 Å
acrolein (C=CC=O) with acrolein (C=CC=O): 4.6, H···O 2.33 Å
[O-][N+]#CC(F)F with acetic acid (CC(=O)O): 6.6, H···O 2.32 Å
CC#CCCC with acetic acid (CC(=O)O): 7.3, C···H 2.20 Å

7
NO and [H][H], energy gained on contact 1.2 kcal/mol
N -0.7851 0.4361 0.3619
O 0.5688 0.7453 0.7290
H -1.2342 0.2242 1.2459
H -1.1663 1.3278 0.0661
H 1.0716 0.1338 0.1868
H 1.1156 -1.5451 -1.3872
H 0.4297 -1.3221 -1.2026

8
FC(F)F and S=C=S, energy gained on contact 1.6 kcal/mol
F -0.9243 1.1672 -0.4718
C -0.7455 0.0015 -1.0872
F -1.8809 -0.3294 -1.6971
F 0.1981 0.1560 -2.0129
H -0.4585 -0.7652 -0.3734
S 0.1679 -0.7843 2.7155
C 1.2743 -0.0752 1.8851
S 2.3691 0.6293 1.0419

13
O=C(Br)CS and FC(F)F, energy gained on contact 3.7 kcal/mol
O -1.0707 0.7802 0.9477
C -0.0239 1.3103 0.8131
Br 1.0545 1.7955 2.3761
C 0.6989 1.6569 -0.4627
S -0.2998 1.5084 -1.9517
H 1.5877 1.0274 -0.5013
H 1.0394 2.6881 -0.3971
H -0.5147 0.1923 -1.8562
F -0.3321 -3.4513 0.5282
C -0.5333 -2.1681 0.2559
F 0.6594 -1.5716 0.1514
F -1.1370 -2.0784 -0.9290
H -1.1286 -1.6898 1.0257